Bond dissociation enthalpies, computed (isolated molecules, 298.15 K, ±0.02 eV)

**NCC(=O)CON=O**

bond,radicals formed,bond dissociation enthalpy (eV)
C-N,[NH2] + [CH2]C(=O)CON=O,3.462
C-C,[CH2]N + O=[C]CON=O,3.381
C-C,NC[C]=O + [CH2]ON=O,3.416
C-O,[CH2]C(=O)CN + [O]N=O,2.232
N-O,NCC(=O)C[O] + [N]=O,1.731
N-H,[NH]CC(=O)CON=O + [H],4.367
C-H,N[CH]C(=O)CON=O + [H],3.227
C-H,NCC(=O)[CH]ON=O + [H],3.774

**NCC(=O)C[N+](=O)[O-]**

bond,radicals formed,bond dissociation enthalpy (eV)
C-N,[NH2] + [CH2]C(=O)C[N+](=O)[O-],3.458
C-C,[CH2]N + O=[C]C[N+](=O)[O-],3.421
C-C,NC[C]=O + [CH2][N+](=O)[O-],3.447
N-H,[NH]CC(=O)C[N+](=O)[O-] + [H],4.370
C-H,N[CH]C(=O)C[N+](=O)[O-] + [H],3.203
C-H,NCC(=O)[CH][N+](=O)[O-] + [H],4.159
C-N,[CH2]C(=O)CN + O=[N+][O-],2.222